# Reaction thermochemistry, calculated (gas phase, 298.15 K, ±0.7 kcal/mol)

{"reaction": "CC(O)C(O)CN + ClCl (chlorine) → NCC(O)C(O)CCl + Cl (hydrogen chloride)", "type": "chlorination of a saturated carbon", "delta_h_kcal_per_mol": -28.3, "delta_g_kcal_per_mol": -28.3}
{"reaction": "CC(O)C(O)CN → CC(O)=CCN + O (water)", "type": "loss of water", "delta_h_kcal_per_mol": 5.9, "delta_g_kcal_per_mol": -5.9}
{"reaction": "CC(O)C(O)CN → CC(=O)C(O)CN + [H][H] (hydrogen)", "type": "loss of hydrogen from the alcohol", "delta_h_kcal_per_mol": 15.0, "delta_g_kcal_per_mol": 5.6}
{"reaction": "CC(O)C(O)CN → CC(O)C(=O)CN + [H][H] (hydrogen)", "type": "loss of hydrogen from the alcohol", "delta_h_kcal_per_mol": 17.6, "delta_g_kcal_per_mol": 7.3}
{"reaction": "O=C(CBr)Cc1ccccc1 + C (methane) → CCc1ccccc1 (ethylbenzene) + O=CCBr", "type": "exchange of groups with methane", "delta_h_kcal_per_mol": 10.2, "delta_g_kcal_per_mol": 7.3}
{"reaction": "O=C(CBr)Cc1ccccc1 + ClCl (chlorine) → O=C(Cc1ccccc1)C(Cl)Br + Cl (hydrogen chloride)", "type": "chlorination of a saturated carbon", "delta_h_kcal_per_mol": -24.0, "delta_g_kcal_per_mol": -23.0}
{"reaction": "O=C(CBr)Cc1ccccc1 + O[N+](=O)[O-] (nitric acid) → O=C(CBr)Cc1ccc([N+](=O)[O-])cc1 + O (water)", "type": "nitration of the aromatic ring with nitric acid", "delta_h_kcal_per_mol": -29.8, "delta_g_kcal_per_mol": -28.3}
{"reaction": "O=C(CBr)Cc1ccccc1 + Cl (hydrogen chloride) → O=C(CCl)Cc1ccccc1 + Br (hydrogen bromide)", "type": "exchange of bromine for chlorine", "delta_h_kcal_per_mol": 2.6, "delta_g_kcal_per_mol": 2.4}
{"reaction": "CC(C)c1cccc2ccc(S(C)(=O)=O)cc12 + ClCl (chlorine) → CC(C)c1cccc2c(Cl)cc(S(C)(=O)=O)cc12 + Cl (hydrogen chloride)", "type": "chlorination of the aromatic ring", "delta_h_kcal_per_mol": -28.3, "delta_g_kcal_per_mol": -27.7}
{"reaction": "CC(C)c1cccc2ccc(S(C)(=O)=O)cc12 + ClCl (chlorine) → CC(C)c1cc(Cl)cc2ccc(S(C)(=O)=O)cc12 + Cl (hydrogen chloride)", "type": "chlorination of the aromatic ring", "delta_h_kcal_per_mol": -29.5, "delta_g_kcal_per_mol": -28.9}
{"reaction": "CC(C)c1cccc2ccc(S(C)(=O)=O)cc12 + ClCl (chlorine) → CC(C)c1cccc2ccc(S(=O)(=O)CCl)cc12 + Cl (hydrogen chloride)", "type": "chlorination of a saturated carbon", "delta_h_kcal_per_mol": -23.6, "delta_g_kcal_per_mol": -22.7}
{"reaction": "CC(C)c1cccc2ccc(S(C)(=O)=O)cc12 + ClCl (chlorine) → CC(C)(Cl)c1cccc2ccc(S(C)(=O)=O)cc12 + Cl (hydrogen chloride)", "type": "chlorination of a saturated carbon", "delta_h_kcal_per_mol": -28.6, "delta_g_kcal_per_mol": -27.3}
{"reaction": "CC(=O)Oc1oc(Cl)cc1C(=O)O + ClCl (chlorine) → O=C(CCl)Oc1oc(Cl)cc1C(=O)O + Cl (hydrogen chloride)", "type": "chlorination of a saturated carbon", "delta_h_kcal_per_mol": -22.1, "delta_g_kcal_per_mol": -21.1}
{"reaction": "CC(=O)Oc1oc(Cl)cc1C(=O)O + O (water) → CC(=O)O (acetic acid) + O=C(O)c1cc(Cl)oc1O", "type": "hydrolysis of the C(=O)-O bond", "delta_h_kcal_per_mol": -9.4, "delta_g_kcal_per_mol": -10.4}
{"reaction": "CC(=O)Oc1oc(Cl)cc1C(=O)O + O[N+](=O)[O-] (nitric acid) → CC(=O)Oc1oc(Cl)c([N+](=O)[O-])c1C(=O)O + O (water)", "type": "nitration of the aromatic ring with nitric acid", "delta_h_kcal_per_mol": -19.8, "delta_g_kcal_per_mol": -17.6}
{"reaction": "CC(=O)Oc1oc(Cl)cc1C(=O)O + C (methane) → CC(=O)Oc1oc(Cl)cc1C + O=CO (formic acid)", "type": "exchange of groups with methane", "delta_h_kcal_per_mol": 9.6, "delta_g_kcal_per_mol": 6.7}
{"reaction": "C#CCC(=CCCO)C1CC1 + [H][H] (hydrogen) → C=CCC(=CCCO)C1CC1", "type": "hydrogenation of the C#C bond to C=C", "delta_h_kcal_per_mol": -41.0, "delta_g_kcal_per_mol": -31.7}
{"reaction": "C#CCC(=CCCO)C1CC1 + [H][H] (hydrogen) → C#CCC(=CCCO)C(C)C", "type": "opening of the three-membered ring with hydrogen", "delta_h_kcal_per_mol": -35.7, "delta_g_kcal_per_mol": -27.8}
{"reaction": "C#CCC(=CCCO)C1CC1 + ClCl (chlorine) → C#CCC(=CC(Cl)CO)C1CC1 + Cl (hydrogen chloride)", "type": "chlorination of a saturated carbon", "delta_h_kcal_per_mol": -30.8, "delta_g_kcal_per_mol": -30.1}
{"reaction": "C#CCC(=CCCO)C1CC1 + O (water) → C#CCC(O)(CCCO)C1CC1", "type": "addition of water to the C=C bond", "delta_h_kcal_per_mol": -12.9, "delta_g_kcal_per_mol": 0.0}
{"reaction": "CC#CCN=C(CS)OC + [H][H] (hydrogen) → CC#CCNC(CS)OC", "type": "hydrogenation of the C=N bond", "delta_h_kcal_per_mol": -14.7, "delta_g_kcal_per_mol": -5.8}
{"reaction": "CC#CCN=C(CS)OC + [H][H] (hydrogen) → CC=CCN=C(CS)OC", "type": "hydrogenation of the C#C bond to C=C", "delta_h_kcal_per_mol": -40.0, "delta_g_kcal_per_mol": -30.2}
{"reaction": "CC#CCN=C(CS)OC + ClCl (chlorine) → CC#CC(Cl)N=C(CS)OC + Cl (hydrogen chloride)", "type": "chlorination of a saturated carbon", "delta_h_kcal_per_mol": -27.9, "delta_g_kcal_per_mol": -27.3}
{"reaction": "CC#CCN=C(CS)OC + C (methane) → CC#CC + CN=C(CS)OC", "type": "exchange of groups with methane", "delta_h_kcal_per_mol": 2.3, "delta_g_kcal_per_mol": 0.5}
{"reaction": "OCc1ccc(C2CC2)cc1 → O=Cc1ccc(C2CC2)cc1 + [H][H] (hydrogen)", "type": "loss of hydrogen from the alcohol", "delta_h_kcal_per_mol": 13.1, "delta_g_kcal_per_mol": 4.9}
{"reaction": "OCc1ccc(C2CC2)cc1 + O[N+](=O)[O-] (nitric acid) → O=[N+]([O-])c1cc(CO)ccc1C1CC1 + O (water)", "type": "nitration of the aromatic ring with nitric acid", "delta_h_kcal_per_mol": -27.8, "delta_g_kcal_per_mol": -26.3}
{"reaction": "OCc1ccc(C2CC2)cc1 + [H][H] (hydrogen) → CC(C)c1ccc(CO)cc1", "type": "opening of the three-membered ring with hydrogen", "delta_h_kcal_per_mol": -36.6, "delta_g_kcal_per_mol": -28.7}
{"reaction": "OCc1ccc(C2CC2)cc1 + O[N+](=O)[O-] (nitric acid) → O=[N+]([O-])c1cc(C2CC2)ccc1CO + O (water)", "type": "nitration of the aromatic ring with nitric acid", "delta_h_kcal_per_mol": -29.4, "delta_g_kcal_per_mol": -27.2}
{"reaction": "N#CC=CC=Nc1cccs1 + [H][H] (hydrogen) → N#CCCC=Nc1cccs1", "type": "hydrogenation of the C=C bond", "delta_h_kcal_per_mol": -24.6, "delta_g_kcal_per_mol": -16.0}
{"reaction": "N#CC=CC=Nc1cccs1 + ClCl (chlorine) → N#CC=CC=Nc1ccc(Cl)s1 + Cl (hydrogen chloride)", "type": "chlorination of the aromatic ring", "delta_h_kcal_per_mol": -23.8, "delta_g_kcal_per_mol": -23.0}
{"reaction": "N#CC=CC=Nc1cccs1 + ClCl (chlorine) → N#CC=CC=Nc1sccc1Cl + Cl (hydrogen chloride)", "type": "chlorination of the aromatic ring", "delta_h_kcal_per_mol": -25.0, "delta_g_kcal_per_mol": -23.9}
{"reaction": "N#CC=CC=Nc1cccs1 + O (water) → N#CCC(O)C=Nc1cccs1", "type": "addition of water to the C=C bond", "delta_h_kcal_per_mol": -8.2, "delta_g_kcal_per_mol": 3.6}